Calculated reaction enthalpies from bond strengths (isolated molecules, 298.15 K, bond dissociation enthalpies in kJ/mol, machine-learned potential, ±2 kJ/mol)

O=CN1CC(F)CC1=O + hydrogen bromide, Br -> O=C1CC(F)CN1Br + formaldehyde, C=O
Broken: N-C in O=CN1CC(F)CC1=O 422.8, Br-H in hydrogen bromide, Br 364.7
Formed: N-Br in O=C1CC(F)CN1Br 226.3, C-H in formaldehyde, C=O 368.5
ΔH = 787.5 - 594.8 = 192.7 kJ/mol

C=CCBr + methane, C -> 1-butene, C=CCC + hydrogen bromide, Br
Broken: C-Br in C=CCBr 234.9, C-H in methane, C 438.0
Formed: C-C in 1-butene, C=CCC 313.6, Br-H in hydrogen bromide, Br 364.7
ΔH = 672.9 - 678.3 = -5.4 kJ/mol

C#CC=CNCC=C + chlorine, ClCl -> hydrogen chloride, Cl + C#CC=CNC(Cl)C=C
Broken: H-C in C#CC=CNCC=C 321.5, Cl-Cl in chlorine, ClCl 242.0
Formed: H-Cl in hydrogen chloride, Cl 431.1, C-Cl in C#CC=CNC(Cl)C=C 265.8
ΔH = 563.5 - 696.9 = -133.4 kJ/mol

C#CCC(C)(C)CC + chlorine, ClCl -> C#CCC(C)(Cl)CC + chloromethane, CCl
Broken: C-C in C#CCC(C)(C)CC 370.0, Cl-Cl in chlorine, ClCl 242.0
Formed: C-Cl in C#CCC(C)(Cl)CC 361.0, C-Cl in chloromethane, CCl 349.7
ΔH = 612.0 - 710.7 = -98.7 kJ/mol